Enthalpies of isomers of C7H11F3O2 (computed, gas phase, 298.15 K, from a machine-learned potential, ±0.9 kJ/mol):

isomer,enthalpy above the lowest of these (kJ/mol)
C[C@H]1[C@H](O)CC[C@@H]1OC(F)(F)F,3
C[C@H]1[C@@H](O)CC[C@H]1OC(F)(F)F,2
C[C@H]1[C@H](OC(F)(F)F)CC[C@H]1O,0
C[C@@H]1[C@H](OC(F)(F)F)CC[C@H]1O,3